Calculated positions (bohr) and forces (hartree/bohr, ±0.00018), a distorted molecule. Atoms in the order of the SMILES, hydrogens last

**CS[C@H](N)CC(=O)O**

Energy above the relaxed shape: 0.0531 hartree

| atom | x (bohr) | y (bohr) | z (bohr) | Fx (hartree/bohr) | Fy (hartree/bohr) | Fz (hartree/bohr) |
| --- | --- | --- | --- | --- | --- | --- |
| C1 | -3.890 | -1.699 | 2.498 | 0.0350 | -0.0189 | 0.0585 |
| S2 | -2.808 | 1.425 | 1.893 | -0.0150 | 0.0010 | 0.0001 |
| C3 | 0.405 | 0.867 | 0.687 | -0.0580 | -0.0222 | -0.0096 |
| N4 | 1.445 | 3.214 | 0.469 | 0.0494 | 0.1147 | 0.0498 |
| C5 | 0.311 | -0.385 | -1.900 | -0.0123 | -0.0181 | 0.0090 |
| C6 | 2.973 | -1.394 | -2.831 | -0.0569 | 0.1027 | 0.0436 |
| O7 | 3.118 | -3.337 | -3.778 | 0.0284 | -0.0784 | -0.0410 |
| O8 | 4.759 | 0.394 | -2.489 | 0.0057 | -0.0093 | 0.0079 |
| H9 | -4.218 | -2.830 | 0.939 | 0.0034 | -0.0193 | -0.0401 |
| H10 | -5.688 | -1.808 | 3.437 | -0.0066 | 0.0134 | 0.0113 |
| H11 | -2.444 | -2.756 | 3.845 | -0.0286 | 0.0206 | -0.0278 |
| H12 | 1.129 | -0.333 | 2.163 | 0.0197 | -0.0018 | -0.0002 |
| H13 | 0.421 | 4.579 | -0.639 | 0.0176 | -0.0363 | 0.0234 |
| H14 | 1.811 | 4.167 | 2.390 | -0.0151 | -0.0327 | -0.0672 |
| H15 | -0.722 | 0.869 | -3.299 | 0.0184 | -0.0130 | 0.0148 |
| H16 | -0.944 | -1.999 | -1.481 | 0.0092 | -0.0001 | -0.0178 |
| H17 | 4.051 | 1.635 | -1.263 | 0.0055 | -0.0022 | -0.0146 |